## Computed reaction energies (gas phase, 298.15 K, from a machine-learned potential, ±0.6 kcal/mol)

reaction	type	ΔH (kcal/mol)	Gibbs energy of reaction (kcal/mol)	log10 K
CC1CCCc2ncncc2N1 + ClCl (chlorine) → ClCC1CCCc2ncncc2N1 + Cl (hydrogen chloride)	chlorination of a saturated carbon	-28.8	-28.3	20.7
CC1CCCc2ncncc2N1 + ClCl (chlorine) → CC1CCCc2nc(Cl)ncc2N1 + Cl (hydrogen chloride)	chlorination of the aromatic ring	-29.9	-29.4	21.6
CC(C)C1CC(N)C(=O)O1 + C (methane) → CC1CC(N)C(=O)O1 + CCC (propane)	exchange of groups with methane	4.6	2.7	-2.0
CC(C)C1CC(N)C(=O)O1 + ClCl (chlorine) → CC(C)(Cl)C1CC(N)C(=O)O1 + Cl (hydrogen chloride)	chlorination of a saturated carbon	-31.8	-30.9	22.6
O=C(CF)NCO + C (methane) → CCF + O=CNCO	exchange of groups with methane	6.8	4.9	-3.6
O=C(CF)NCO + ClCl (chlorine) → O=C(CF)NC(O)Cl + Cl (hydrogen chloride)	chlorination of a saturated carbon	-30.9	-30.1	22.0
CS(=O)(=O)C=CC=N + C (methane) → C=N + CC=CS(C)(=O)=O	exchange of groups with methane	7.7	5.9	-4.3
CS(=O)(=O)C=CC=N + Cl (hydrogen chloride) → CS(=O)(=O)C(Cl)CC=N	addition of hydrogen chloride to the C=C bond	-11.0	-0.3	0.2